Bond strengths of C=CCCCS(=O)(=O)C=C (calculated, gas phase, 298.15 K, from a machine-learned potential, ±0.02 eV)

bond: radicals formed | bond dissociation enthalpy (eV)
C-H: [CH]=CCCCS(=O)(=O)C=C + [H] | 4.821
C-H: C=[C]S(=O)(=O)CCCC=C + [H] | 4.816
C-H: [CH]=CS(=O)(=O)CCCC=C + [H] | 4.811
C-H: C=[C]CCCS(=O)(=O)C=C + [H] | 4.688
C-C: [CH]=C + [CH2]CCS(=O)(=O)C=C | 4.369
C-H: C=CCC[CH]S(=O)(=O)C=C + [H] | 4.329
C-H: C=CC[CH]CS(=O)(=O)C=C + [H] | 4.229
C-C: [CH2]CC=C + [CH2]S(=O)(=O)C=C | 4.034
C-H: C=C[CH]CCS(=O)(=O)C=C + [H] | 3.762
C-S: C=CCCC[S](=O)=O + [CH]=C | 3.428
C-C: [CH2]C=C + [CH2]CS(=O)(=O)C=C | 3.231
C-S: [CH2]CCC=C + C=C[S](=O)=O | 3.146